Torsional profiles of N#CCc1ccno1 (computed, isolated molecules, the rest relaxed at each angle, atoms numbered as in the SMILES, hydrogens last, machine-learned potential, ±0.4 kJ/mol)

C2-C3-C4-C5 angle (degrees): torsional energy (kJ/mol)
- -150: 9.6
- -120: 6.4
- -90: 6.4
- -60: 6.4
- -30: 2.4
- 0: 0.0
- 30: 2.4
- 60: 6.4
- 90: 6.4
- 120: 6.4
- 150: 9.6
- 180: 12.9